**Calculated tautomeric equilibria (isolated molecules, 298.15 K, from a machine-learned potential, ±3 kJ/mol)**

tautomer A: tautomer B, ΔH (A to B) (kJ/mol), ΔG (A to B) (kJ/mol)
- CC(C)(C)c1cnnc(CC(=O)C2CC2)c1: CC(C)(C)c1cnnc(C=C(O)C2CC2)c1, 6, 9
- CC(C)(C)c1cnnc(CC(=O)C2CC2)c1: CC(C)(C)c1cnnc(CC(O)=C2CC2)c1, 92, 93
- CC(C)(C)c1cnnc(CC(=O)C2CC2)c1: CC(C)(C)C1=CC(=CC(=O)C2CC2)NN=C1, -6, -3
- CC(C)(C)c1cnnc(CC(=O)C2CC2)c1: CC(C)(C)C1=CC(=CC(O)=C2CC2)NN=C1, 130, 128
- CC(C)(C)c1coc(C(=O)NC2(C=NO)CC2)c1: CC(C)(C)c1coc(C(O)=NC2(CN=O)CC2)c1, 127, 128
- CC(C)(C)c1coc(C(=O)NC2(C=NO)CC2)c1: CC(C)(C)c1coc(C(=O)NC2(CN=O)CC2)c1, 60, 59
- CC(C)(C)c1coc(C(=O)NC2(C=NO)CC2)c1: CC(C)(C)c1coc(C(O)=NC2(C=NO)CC2)c1, 61, 60
- CC(C)(C)c1n[nH]c2c(NC(=O)n3nnnc3N)nccc12: CC(C)(C)c1nnc2c(NC(=O)n3nn[nH]c3=N)[nH]ccc1-2, 124, 123
- CC(C)(C)c1n[nH]c2c(NC(=O)n3nnnc3N)nccc12: CC(C)(C)c1n[nH]c2c(=NC(=O)n3[nH]nnc3=N)[nH]ccc12, 134, 133
- CC(C)(C)c1n[nH]c2c(NC(=O)n3nnnc3N)nccc12: CC(C)(C)c1[nH]nc2c(=NC(=O)n3nn[nH]c3=N)[nH]ccc12, 86, 86
- CC(C)(C)c1n[nH]c2c(NC(=O)n3nnnc3N)nccc12: CC(C)(C)c1n[nH]c2c(N=C(O)n3nn[nH]c3=N)nccc12, 88, 88